## Effects of one substituent, calculated (isolated molecules, 298.15 K, from a machine-learned potential, ±2 kJ/mol)

### Deprotonation enthalpy

substituent: molecule | product | deprotonation enthalpy (kJ/mol)
- nitro: O=COC[N+](=O)[O-] | O=CO[CH-][N+](=O)[O-] | 1451
- formyl: O=CCOC=O | O=C[CH-]OC=O | 1471
- acetyl: CC(=O)COC=O | CC(=O)[CH-]OC=O | 1485
- methylsulfonyl: CS(=O)(=O)COC=O | CS(=O)(=O)[CH-]OC=O | 1486
- carboxy: O=COCC(=O)O | O=CO[CH-]C(=O)O | 1499
- cyano: N#CCOC=O | N#C[CH-]OC=O | 1503
- methoxycarbonyl: COC(=O)COC=O | COC(=O)[CH-]OC=O | 1512
- methylsulfinyl: CS(=O)COC=O | CS(=O)[CH-]OC=O | 1517
- carbamoyl: NC(=O)COC=O | NC(=O)[CH-]OC=O | 1526

### Proton affinity

substituent: molecule | product | proton affinity (kJ/mol)
- nitro: O=[N+]([O-])CSSCCO | O=[N+]([O-])C[SH+]SCCO | 775
- 2-thienyl: OCCSSCc1cccs1 | OCCS[SH+]Cc1cccs1 | 814
- phenoxy: OCCSSCOc1ccccc1 | OCCS[SH+]COc1ccccc1 | 817
- phenyl: OCCSSCc1ccccc1 | OCCS[SH+]Cc1ccccc1 | 821
- H: CSSCCO | C[SH+]SCCO | 835
- 2-furyl: OCCSSCc1ccco1 | OCCS[SH+]Cc1ccco1 | 840